## Computed reaction enthalpies from bond strengths (isolated molecules, 298.15 K, bond dissociation enthalpies in kJ/mol, ±2 kJ/mol)

CC(=O)CC=CCC(=O)O + hydrogen fluoride (F) -> CC(=O)CC=CCF + formic acid (O=CO): ΔH 77.6 kJ/mol
  broken: C-C in CC(=O)CC=CCC(=O)O 326.8, F-H in hydrogen fluoride (F) 570.3
  formed: C-F in CC(=O)CC=CCF 407.9, C-H in formic acid (O=CO) 411.6

CSCSCS + hydrogen ([H][H]) -> CSCS + methanethiol (CS): ΔH -38.9 kJ/mol
  broken: C-S in CSCSCS 281.9, H-H in hydrogen ([H][H]) 435.4
  formed: C-H in CSCS 395.9, S-H in methanethiol (CS) 360.3

C[SiH2]C(F)F + ammonia (N) -> NC[SiH2]C(F)F + hydrogen ([H][H]): ΔH 102.8 kJ/mol
  broken: C-H in C[SiH2]C(F)F 426.6, N-H in ammonia (N) 448.6
  formed: C-N in NC[SiH2]C(F)F 337.0, H-H in hydrogen ([H][H]) 435.4

CC(O)C(=O)OCC=O + chlorine (ClCl) -> chloromethane (CCl) + O=CCOC(=O)C(O)Cl: ΔH -76.4 kJ/mol
  broken: C-C in CC(O)C(=O)OCC=O 320.4, Cl-Cl in chlorine (ClCl) 242.0
  formed: C-Cl in chloromethane (CCl) 349.7, C-Cl in O=CCOC(=O)C(O)Cl 289.1

O=C(O)c1nc(O)c[nH]1 + ammonia (N) -> hydroxylamine (NO) + O=Cc1nc(O)c[nH]1: ΔH 255.3 kJ/mol
  broken: O-C in O=C(O)c1nc(O)c[nH]1 466.1, N-H in ammonia (N) 448.6
  formed: O-N in hydroxylamine (NO) 265.9, C-H in O=Cc1nc(O)c[nH]1 393.5